Computed geometry (isolated molecules, Å, at the energy minimum)

25
C7H13N3OS
H -1.4206 -1.9461 -0.3171
N -0.9035 -1.7876 1.7101
N -2.0624 1.8536 0.9372
H -1.3565 -1.3514 2.5032
H 3.3657 0.8851 -2.1232
C -0.5815 0.0082 0.1017
H -2.5100 -0.9378 0.6443
H 1.1693 1.7073 -1.2795
C 2.4643 0.2831 -2.2260
C 0.4947 -0.0165 1.2279
H -0.4391 0.0149 -2.0784
C -1.3160 1.3169 0.0507
O -2.1751 1.0495 2.0862
C 0.1830 -0.2079 -1.2074
H 0.2439 0.6823 2.0213
H -2.7381 1.5860 2.6490
S 2.0975 0.4125 0.5087
H 2.7414 -0.7663 -2.1309
H 2.0598 0.4500 -3.2249
C 1.4331 0.6525 -1.1771
H -1.2275 1.9321 -0.8383
N 0.4641 -1.3726 1.7816
H 0.4851 -1.2555 -1.2761
C -1.4694 -1.2055 0.4819
H 0.9977 -1.9865 1.1751
SMILES: C[C@H]1C[C@@]2(/C=N\O)CNN[C@H]2S1